Calculated positions (Å), relaxed molecules. Atoms in the order of the SMILES, hydrogens last

# C=CO[C@H](/C=C\c1ccncc1)S(C)(=O)=O

Bonds of each atom but hydrogen, with their lengths:
C1: C2 1.33, H17 1.07, H18 1.09
C2: C1 1.33, O3 1.37, H19 1.07
O3: C2 1.37, C4 1.42
C4: O3 1.42, C5 1.49, S13 1.82, H20 1.09
C5: C4 1.49, C6 1.34, H21 1.09
C6: C5 1.34, C7 1.47, H22 1.08
C7: C6 1.47, C8 1.39, C12 1.39
C8: C7 1.39, C9 1.39, H23 1.08
C9: C8 1.39, N10 1.34, H24 1.08
N10: C9 1.34, C11 1.34
C11: N10 1.34, C12 1.40, H25 1.08
C12: C7 1.39, C11 1.40, H26 1.09
S13: C4 1.82, C14 1.76, O15 1.43, O16 1.43
C14: S13 1.76, H27 1.08, H28 1.08, H29 1.09
O15: S13 1.43
O16: S13 1.43

Angles: C1–C2–O3 128°, C2–O3–C4 116°, O3–C4–C5 111°, O3–C4–S13 105°, C5–C4–S13 113°, C4–C5–C6 126°, C5–C6–C7 127°, C6–C7–C8 119°, C6–C7–C12 123°, C8–C7–C12 118°, C7–C8–C9 119°, C8–C9–N10 124°, C9–N10–C11 117°, N10–C11–C12 124°, C7–C12–C11 119°, C4–S13–C14 104°, C4–S13–O15 107°, C4–S13–O16 106°, C14–S13–O15 109°, C14–S13–O16 109°, O15–S13–O16 120°

C4 [C@H]: H20, C5, S13 anticlockwise seen from O3
C5=C6 Z: C4 and C7 on the same side

29
C=CO[C@H](/C=C\c1ccncc1)S(C)(=O)=O
C -1.56 -0.64 2.23
C -0.56 -1.49 2.44
O 0.57 -1.65 1.69
C 0.73 -0.76 0.60
C 0.00 -1.25 -0.60
C -0.79 -0.52 -1.40
C -1.07 0.92 -1.28
C -2.38 1.37 -1.41
C -2.65 2.73 -1.28
N -1.71 3.65 -1.04
C -0.45 3.21 -0.94
C -0.08 1.87 -1.06
S 2.53 -0.64 0.35
C 3.03 -2.31 0.09
O 3.10 -0.18 1.58
O 2.72 0.10 -0.86
H -2.37 -0.63 2.93
H -1.61 0.05 1.39
H -0.54 -2.17 3.27
H 0.46 0.26 0.88
H 0.08 -2.32 -0.78
H -1.33 -1.04 -2.18
H -3.19 0.68 -1.61
H -3.66 3.09 -1.36
H 0.30 3.97 -0.77
H 0.97 1.59 -1.01
H 4.11 -2.28 0.00
H 2.58 -2.68 -0.82
H 2.73 -2.90 0.96

# CC(=O)C[C@H]1N[C@@H]1c1ccc(C#N)cc1

Bonds of each atom but hydrogen, with their lengths:
C1: C2 1.50, H16 1.09, H17 1.09, H18 1.09
C2: C1 1.50, O3 1.22, C4 1.52
O3: C2 1.22
C4: C2 1.52, C5 1.52, H19 1.09, H20 1.09
C5: C4 1.52, N6 1.46, C7 1.50, H21 1.09
N6: C5 1.46, C7 1.47, H22 1.01
C7: C5 1.50, N6 1.47, C8 1.48, H23 1.09
C8: C7 1.48, C9 1.40, C15 1.39
C9: C8 1.40, C10 1.38, H24 1.08
C10: C9 1.38, C11 1.39, H25 1.07
C11: C10 1.39, C12 1.44, C14 1.40
C12: C11 1.44, N13 1.15
N13: C12 1.15
C14: C11 1.40, C15 1.38, H26 1.08
C15: C8 1.39, C14 1.38, H27 1.08

Angles: C1–C2–O3 123°, C1–C2–C4 117°, O3–C2–C4 120°, C2–C4–C5 112°, C4–C5–N6 121°, C4–C5–C7 123°, N6–C5–C7 60°, C5–N6–C7 61°, C5–C7–N6 59°, C5–C7–C8 122°, N6–C7–C8 118°, C7–C8–C9 120°, C7–C8–C15 120°, C9–C8–C15 119°, C8–C9–C10 120°, C9–C10–C11 120°, C10–C11–C12 120°, C10–C11–C14 120°, C12–C11–C14 120°, C11–C12–N13 179°, C11–C14–C15 119°, C8–C15–C14 121°

27
CC(=O)C[C@H]1N[C@@H]1c1ccc(C#N)cc1
C -3.12 -2.45 0.27
C -2.08 -2.45 -0.81
O -2.34 -2.19 -1.97
C -0.65 -2.75 -0.40
C 0.27 -1.56 -0.60
N 0.28 -0.82 -1.86
C -0.23 -0.15 -0.65
C 0.56 0.97 -0.10
C 1.88 1.18 -0.52
C 2.63 2.21 0.02
C 2.07 3.04 0.99
C 2.84 4.12 1.55
N 3.45 4.98 2.01
C 0.75 2.84 1.41
C 0.01 1.81 0.86
H -3.19 -3.45 0.69
H -2.82 -1.78 1.07
H -4.08 -2.15 -0.14
H -0.61 -3.06 0.64
H -0.29 -3.57 -1.03
H 1.26 -1.69 -0.17
H -0.50 -1.12 -2.43
H -1.31 -0.02 -0.59
H 2.29 0.54 -1.29
H 3.64 2.38 -0.30
H 0.32 3.49 2.16
H -1.01 1.65 1.18

# COc1ccc(/C=C\C=C/C=O)cc1

Bonds of each atom but hydrogen, with their lengths:
C1: O2 1.41, H15 1.09, H16 1.09, H17 1.09
O2: C1 1.41, C3 1.36
C3: O2 1.36, C4 1.39, C14 1.40
C4: C3 1.39, C5 1.40, H18 1.08
C5: C4 1.40, C6 1.39, H19 1.09
C6: C5 1.39, C7 1.46, C13 1.41
C7: C6 1.46, C8 1.35, H20 1.07
C8: C7 1.35, C9 1.45, H21 1.09
C9: C8 1.45, C10 1.35, H22 1.09
C10: C9 1.35, C11 1.45, H23 1.08
C11: C10 1.45, O12 1.22, H24 1.10
O12: C11 1.22
C13: C6 1.41, C14 1.38, H25 1.08
C14: C3 1.40, C13 1.38, H26 1.08

Angles: C1–O2–C3 117°, O2–C3–C4 124°, O2–C3–C14 116°, C4–C3–C14 120°, C3–C4–C5 119°, C4–C5–C6 122°, C5–C6–C7 124°, C5–C6–C13 117°, C7–C6–C13 119°, C6–C7–C8 127°, C7–C8–C9 126°, C8–C9–C10 127°, C9–C10–C11 124°, C10–C11–O12 123°, C6–C13–C14 122°, C3–C14–C13 120°

C7=C8 Z: C6 and C9 on the same side
C9=C10 Z: C8 and C11 on the same side

26
COc1ccc(/C=C\C=C/C=O)cc1
C 3.76 2.64 0.50
O 2.81 2.83 -0.53
C 1.67 2.10 -0.47
C 1.37 1.20 0.55
C 0.16 0.50 0.51
C -0.75 0.66 -0.53
C -2.02 -0.06 -0.61
C -2.25 -1.34 -0.26
C -1.24 -2.30 0.15
C -1.45 -3.53 0.67
C -2.76 -4.08 0.98
O -2.92 -5.20 1.43
C -0.43 1.60 -1.53
C 0.76 2.30 -1.51
H 4.11 1.61 0.51
H 4.59 3.30 0.27
H 3.34 2.90 1.47
H 2.04 1.05 1.38
H -0.08 -0.17 1.33
H -2.85 0.50 -1.00
H -3.27 -1.70 -0.35
H -0.21 -1.99 -0.02
H -0.61 -4.17 0.88
H -3.64 -3.44 0.80
H -1.14 1.77 -2.33
H 1.00 3.02 -2.28

# O=C1OCC[C@H]1Oc1ccccc1

Bonds of each atom but hydrogen, with their lengths:
O1: C2 1.19
C2: O1 1.19, O3 1.34, C6 1.54
O3: C2 1.34, C4 1.44
C4: O3 1.44, C5 1.53, H14 1.09, H15 1.09
C5: C4 1.53, C6 1.51, H16 1.09, H17 1.09
C6: C2 1.54, C5 1.51, O7 1.42, H18 1.09
O7: C6 1.42, C8 1.38
C8: O7 1.38, C9 1.38, C13 1.39
C9: C8 1.38, C10 1.39, H19 1.08
C10: C9 1.39, C11 1.40, H20 1.08
C11: C10 1.40, C12 1.38, H21 1.08
C12: C11 1.38, C13 1.39, H22 1.09
C13: C8 1.39, C12 1.39, H23 1.08

Angles: O1–C2–O3 123°, O1–C2–C6 128°, O3–C2–C6 108°, C2–O3–C4 111°, O3–C4–C5 105°, C4–C5–C6 102°, C2–C6–C5 102°, C2–C6–O7 110°, C5–C6–O7 107°, C6–O7–C8 119°, O7–C8–C9 115°, O7–C8–C13 124°, C9–C8–C13 121°, C8–C9–C10 120°, C9–C10–C11 120°, C10–C11–C12 119°, C11–C12–C13 121°, C8–C13–C12 119°

23
O=C1OCC[C@H]1Oc1ccccc1
O 0.83 0.60 -2.58
C -0.27 0.32 -2.22
O -1.13 -0.40 -2.96
C -2.40 -0.54 -2.29
C -2.42 0.59 -1.26
C -0.96 0.69 -0.89
O -0.70 -0.32 0.08
C 0.45 -0.24 0.83
C 0.47 -1.04 1.96
C 1.58 -1.03 2.79
C 2.67 -0.21 2.49
C 2.63 0.58 1.36
C 1.53 0.57 0.51
H -3.18 -0.46 -3.04
H -2.43 -1.52 -1.82
H -2.74 1.52 -1.73
H -3.05 0.38 -0.40
H -0.63 1.66 -0.53
H -0.39 -1.66 2.18
H 1.59 -1.66 3.67
H 3.53 -0.21 3.14
H 3.48 1.21 1.11
H 1.54 1.16 -0.40

# Cc1ccc([C@H](O)/C=C\C=O)cc1

Bonds of each atom but hydrogen, with their lengths:
C1: C2 1.50, H14 1.09, H15 1.10, H16 1.09
C2: C1 1.50, C3 1.39, C13 1.40
C3: C2 1.39, C4 1.39, H17 1.09
C4: C3 1.39, C5 1.39, H18 1.08
C5: C4 1.39, C6 1.50, C12 1.40
C6: C5 1.50, O7 1.41, C8 1.51, H19 1.10
O7: C6 1.41, H20 0.97
C8: C6 1.51, C9 1.34, H21 1.09
C9: C8 1.34, C10 1.46, H22 1.08
C10: C9 1.46, O11 1.22, H23 1.10
O11: C10 1.22
C12: C5 1.40, C13 1.39, H24 1.08
C13: C2 1.40, C12 1.39, H25 1.08

Angles: C1–C2–C3 121°, C1–C2–C13 121°, C3–C2–C13 118°, C2–C3–C4 121°, C3–C4–C5 120°, C4–C5–C6 122°, C4–C5–C12 119°, C6–C5–C12 119°, C5–C6–O7 110°, C5–C6–C8 111°, O7–C6–C8 111°, C6–C8–C9 125°, C8–C9–C10 125°, C9–C10–O11 125°, C5–C12–C13 120°, C2–C13–C12 121°

C6 [C@H]: H19, O7, C8 anticlockwise seen from C5
C8=C9 Z: C6 and C10 on the same side

25
Cc1ccc([C@H](O)/C=C\C=O)cc1
C 2.11 3.76 -0.37
C 1.38 2.47 -0.14
C 1.76 1.60 0.88
C 1.07 0.42 1.12
C -0.02 0.07 0.33
C -0.78 -1.21 0.54
O -0.28 -1.88 1.68
C -0.70 -2.10 -0.68
C -1.48 -3.17 -0.91
C -2.53 -3.64 -0.01
O -2.63 -3.33 1.17
C -0.41 0.93 -0.70
C 0.28 2.11 -0.93
H 1.87 4.19 -1.34
H 1.85 4.50 0.40
H 3.19 3.61 -0.32
H 2.61 1.86 1.51
H 1.37 -0.24 1.92
H -1.84 -0.96 0.70
H -0.95 -2.54 1.90
H 0.05 -1.84 -1.42
H -1.36 -3.73 -1.83
H -3.28 -4.31 -0.46
H -1.26 0.68 -1.32
H -0.03 2.77 -1.73

# NC(=O)[C@H](C=O)/C=C\c1ccco1

Bonds of each atom but hydrogen, with their lengths:
N1: C2 1.36, H14 1.02, H15 1.00
C2: N1 1.36, O3 1.21, C4 1.54
O3: C2 1.21
C4: C2 1.54, C5 1.53, C7 1.49, H16 1.09
C5: C4 1.53, O6 1.21, H17 1.10
O6: C5 1.21
C7: C4 1.49, C8 1.33, H18 1.08
C8: C7 1.33, C9 1.44, H19 1.09
C9: C8 1.44, C10 1.37, O13 1.37
C10: C9 1.37, C11 1.43, H20 1.08
C11: C10 1.43, C12 1.36, H21 1.07
C12: C11 1.36, O13 1.36, H22 1.08
O13: C9 1.37, C12 1.36

Angles: N1–C2–O3 123°, N1–C2–C4 114°, O3–C2–C4 122°, C2–C4–C5 111°, C2–C4–C7 111°, C5–C4–C7 112°, C4–C5–O6 123°, C4–C7–C8 126°, C7–C8–C9 128°, C8–C9–C10 131°, C8–C9–O13 120°, C10–C9–O13 109°, C9–C10–C11 107°, C10–C11–C12 106°, C11–C12–O13 110°, C9–O13–C12 107°

C4 [C@H]: H16, C5, C7 anticlockwise seen from C2
C7=C8 Z: C4 and C9 on the same side

22
NC(=O)[C@H](C=O)/C=C\c1ccco1
N -0.10 -1.91 3.15
C 0.89 -1.36 2.40
O 2.05 -1.36 2.73
C 0.40 -0.67 1.11
C -0.40 -1.64 0.24
O -1.38 -2.23 0.63
C 1.53 -0.04 0.37
C 1.42 0.75 -0.70
C 0.22 1.21 -1.35
C 0.04 2.02 -2.44
C -1.37 2.13 -2.64
C -1.95 1.39 -1.66
O -1.00 0.82 -0.87
H -0.99 -2.11 2.70
H 0.19 -2.47 3.92
H -0.33 0.08 1.43
H -0.02 -1.78 -0.78
H 2.52 -0.28 0.74
H 2.33 1.13 -1.16
H 0.82 2.47 -3.03
H -1.89 2.68 -3.40
H -2.97 1.17 -1.40

# CC(C)(C)/C(CN)=N\O

Bonds of each atom but hydrogen, with their lengths:
C1: C2 1.54, H10 1.09, H11 1.08, H12 1.09
C2: C1 1.54, C3 1.53, C4 1.53, C5 1.53
C3: C2 1.53, H13 1.09, H14 1.09, H15 1.08
C4: C2 1.53, H16 1.08, H17 1.09, H18 1.09
C5: C2 1.53, C6 1.51, N8 1.28
C6: C5 1.51, N7 1.47, H19 1.09, H20 1.10
N7: C6 1.47, H21 1.01, H22 1.01
N8: C5 1.28, O9 1.41
O9: N8 1.41, H23 0.96

Angles: C1–C2–C3 111°, C1–C2–C4 107°, C1–C2–C5 110°, C3–C2–C4 108°, C3–C2–C5 109°, C4–C2–C5 111°, C2–C5–C6 121°, C2–C5–N8 128°, C6–C5–N8 111°, C5–C6–N7 109°, C5–N8–O9 114°

C5=N8 E: C6 and O9 on opposite sides

23
CC(C)(C)/C(CN)=N\O
C 1.74 1.13 0.15
C 0.46 0.43 -0.34
C -0.51 1.44 -0.96
C 0.87 -0.57 -1.43
C -0.23 -0.28 0.82
C -0.60 -1.74 0.73
N -1.76 -1.88 -0.16
N -0.64 0.23 1.92
O -0.40 1.61 2.03
H 2.24 1.57 -0.71
H 1.52 1.92 0.86
H 2.42 0.42 0.61
H -0.01 1.96 -1.78
H -0.83 2.18 -0.23
H -1.38 0.93 -1.36
H 0.02 -1.13 -1.80
H 1.31 -0.01 -2.26
H 1.63 -1.26 -1.07
H 0.22 -2.32 0.31
H -0.78 -2.10 1.75
H -1.97 -2.86 -0.29
H -2.57 -1.46 0.28
H -0.76 1.80 2.90

# COC(=O)[C@H]1C(=O)OC[C@H]1CC(=O)O

Bonds of each atom but hydrogen, with their lengths:
C1: O2 1.43, H15 1.08, H16 1.09, H17 1.08
O2: C1 1.43, C3 1.33
C3: O2 1.33, O4 1.21, C5 1.51
O4: C3 1.21
C5: C3 1.51, C6 1.53, C10 1.54, H18 1.08
C6: C5 1.53, O7 1.20, O8 1.34
O7: C6 1.20
O8: C6 1.34, C9 1.44
C9: O8 1.44, C10 1.53, H19 1.08, H20 1.09
C10: C5 1.54, C9 1.53, C11 1.52, H21 1.09
C11: C10 1.52, C12 1.50, H22 1.09, H23 1.10
C12: C11 1.50, O13 1.20, O14 1.35
O13: C12 1.20
O14: C12 1.35, H24 0.96

Angles: C1–O2–C3 115°, O2–C3–O4 124°, O2–C3–C5 112°, O4–C3–C5 124°, C3–C5–C6 107°, C3–C5–C10 114°, C6–C5–C10 103°, C5–C6–O7 126°, C5–C6–O8 110°, O7–C6–O8 124°, C6–O8–C9 111°, O8–C9–C10 105°, C5–C10–C9 102°, C5–C10–C11 116°, C9–C10–C11 114°, C10–C11–C12 112°, C11–C12–O13 126°, C11–C12–O14 111°, O13–C12–O14 123°

24
COC(=O)[C@H]1C(=O)OC[C@H]1CC(=O)O
C -2.16 -0.72 2.91
O -2.11 -0.25 1.56
C -0.92 0.20 1.17
O 0.07 0.18 1.86
C -0.96 0.76 -0.23
C -0.80 2.28 -0.12
O -1.64 3.06 0.22
O 0.44 2.63 -0.48
C 1.24 1.47 -0.78
C 0.24 0.36 -1.10
C 0.78 -1.04 -0.89
C 1.86 -1.38 -1.87
O 2.27 -0.66 -2.74
O 2.33 -2.63 -1.67
H -1.48 -1.55 3.05
H -3.19 -1.03 3.07
H -1.90 0.08 3.59
H -1.92 0.53 -0.68
H 1.88 1.72 -1.61
H 1.84 1.23 0.10
H -0.06 0.47 -2.14
H 1.18 -1.17 0.12
H -0.02 -1.78 -1.00
H 3.01 -2.77 -2.34